Isomers (computed, gas phase, 298.15 K)

C11H14O2S2 (±0.7 kcal/mol):

| isomer | enthalpy above the lowest of these (kcal/mol) |
| --- | --- |
| CS(=O)(=O)c1ccc2c(c1)CCCCS2 | 11.5 |
| COC(=O)CSSCc1ccc(C)cc1 | 0.0 |
| CSC/C=C/c1cccc(S(C)(=O)=O)c1 | 27.4 |

C10H13N (±0.2 kcal/mol):

| isomer | enthalpy above the lowest of these (kcal/mol) |
| --- | --- |
| C#C[C@]1(C)CC[C@H](C#N)CC1 | 0.5 |
| C#C[C@]1(C)CC[C@@H](C#N)CC1 | 0.0 |

C4H7N3O4S (±0.5 kcal/mol):

| isomer | enthalpy above the lowest of these (kcal/mol) |
| --- | --- |
| NS(=O)(=O)CCOc1ncon1 | 5.9 |
| CS(=O)(=O)C[C@@](N)(C#N)[N+](=O)[O-] | 49.0 |
| C[C@@H](Oc1nnco1)S(N)(=O)=O | 0.0 |
| COCCS(=O)(=O)c1nnon1 | 64.4 |

C6H8FNO3 (±0.2 kcal/mol):

| isomer | enthalpy above the lowest of these (kcal/mol) |
| --- | --- |
| NC(=O)C(=O)/C=C/[C@@H](O)CF | 0.0 |
| NC(=O)C(=O)/C=C\[C@@H](O)CF | 0.8 |

C13H25NO3Si (±0.3 kcal/mol):

| isomer | enthalpy above the lowest of these (kcal/mol) |
| --- | --- |
| C[Si](C)(C)[C@@H]1CC[C@@H](/C=N\O)[C@H]2CCOC[C@@H]2O1 | 0.0 |
| C[Si](C)(C)[C@@H]1CC[C@@H](/C=N/O)[C@H]2CCOC[C@H]2O1 | 2.0 |
| C[Si](C)(C)[C@@H]1CC[C@@H](/C=N\O)[C@H]2CCOC[C@H]2O1 | 2.0 |
| C[Si](C)(C)[C@@H]1CC[C@H](/C=N/O)[C@H]2CCOC[C@H]2O1 | 2.6 |

C6H9F2NO (±0.2 kcal/mol):

| isomer | enthalpy above the lowest of these (kcal/mol) |
| --- | --- |
| C=C[C@@H](O/C=C/N)C(F)F | 3.6 |
| C=C[C@@H](O/C=C\N)C(F)F | 0.0 |

C4H9NO (±0.16 kcal/mol):

| isomer | enthalpy above the lowest of these (kcal/mol) |
| --- | --- |
| CC/N=C\CO | 7.5 |
| CC/N=C/CO | 0.0 |

C7H9F3O (±0.2 kcal/mol):

| isomer | enthalpy above the lowest of these (kcal/mol) |
| --- | --- |
| CC/C=C\C(=O)CC(F)(F)F | 2.0 |
| CC/C=C/C(=O)CC(F)(F)F | 0.0 |